**Conformers (computed, isolated molecules, atoms numbered as in the SMILES, hydrogens last, machine-learned potential, ±0.004 eV)**

**C[C@H]1CS[C@@H](C=O)S[C@H]1CO**

conformer: shape, relative energy (eV)
- 1: S4-C5-C6-O7 -120°; S8-C9-C10-O11 -71°; C9-C10-O11-H23 57°; C1 on C2 axial; C6 on C5 equatorial; C10 on C9 equatorial, 0.000
- 2: S4-C5-C6-O7 -120°; S8-C9-C10-O11 -179°; C9-C10-O11-H23 176°; C1 on C2 axial; C6 on C5 equatorial; C10 on C9 equatorial, 0.017
- 3: S4-C5-C6-O7 -121°; S8-C9-C10-O11 -178°; C9-C10-O11-H23 74°; C1 on C2 axial; C6 on C5 equatorial; C10 on C9 equatorial, 0.026
- 4: S4-C5-C6-O7 -121°; S8-C9-C10-O11 61°; C9-C10-O11-H23 -64°; C1 on C2 axial; C6 on C5 equatorial; C10 on C9 equatorial, 0.067
- 5: S4-C5-C6-O7 106°; S8-C9-C10-O11 179°; C9-C10-O11-H23 178°, 0.073

**OCC[C@H](c1cccc(/C=N/O)c1)c1cnc2ccccc2n1**

- 1: H24-O1-C2-C3 -77°; O1-C2-C3-C4 49°; C2-C3-C4-C5 -179°; C3-C4-C5-C6 -18°; C8-C9-C10-N11 -179°; hydrogen bond O1-H···N23 2.14 Å, 0.000
- 2: H24-O1-C2-C3 12°; O1-C2-C3-C4 62°; C2-C3-C4-C5 46°; C3-C4-C5-C6 -81°; C8-C9-C10-N11 180°; hydrogen bond O1-H···N23 1.90 Å, 0.007
- 3: H24-O1-C2-C3 -179°; O1-C2-C3-C4 -58°; C2-C3-C4-C5 -60°; C3-C4-C5-C6 -70°; C8-C9-C10-N11 0°, 0.015
- 4: H24-O1-C2-C3 -180°; O1-C2-C3-C4 57°; C2-C3-C4-C5 -174°; C3-C4-C5-C6 -65°; C8-C9-C10-N11 -179°, 0.025
- 5: H24-O1-C2-C3 -69°; O1-C2-C3-C4 -57°; C2-C3-C4-C5 -62°; C3-C4-C5-C6 105°; C8-C9-C10-N11 -1°, 0.027

**OCC[C@H](c1cccc(/C=N\O)c1)c1cnc2ccccc2n1**

- 1: H24-O1-C2-C3 -77°; O1-C2-C3-C4 49°; C2-C3-C4-C5 -179°; C3-C4-C5-C6 164°; C8-C9-C10-N11 0°; hydrogen bond O1-H···N23 2.14 Å, 0.000
- 2: H24-O1-C2-C3 -17°; O1-C2-C3-C4 71°; C2-C3-C4-C5 44°; C3-C4-C5-C6 -82°; C8-C9-C10-N11 4°; hydrogen bond O1-H···N23 1.84 Å, 0.025
- 3: H24-O1-C2-C3 69°; O1-C2-C3-C4 58°; C2-C3-C4-C5 -172°; C3-C4-C5-C6 109°; C8-C9-C10-N11 -2°, 0.043
- 4: H24-O1-C2-C3 -62°; O1-C2-C3-C4 78°; C2-C3-C4-C5 -64°; C3-C4-C5-C6 -66°; C8-C9-C10-N11 179°, 0.073
- 5: H24-O1-C2-C3 175°; O1-C2-C3-C4 177°; C2-C3-C4-C5 -171°; C3-C4-C5-C6 -65°; C8-C9-C10-N11 -178°, 0.088

**C#C[C@H]1CC[C@]1(/C=N\O)O/C(=N\O)n1cc(C)c(N(N)CCO)c1**

- 1: C5-C6-C7-N8 -50°; C7-N8-O9-H32 -173°; C5-C6-O10-C11 33°; C6-O10-C11-N12 -95°; C11-N12-O13-H33 -176°, 0.000
- 2: C5-C6-C7-N8 -66°; C7-N8-O9-H32 -177°; C5-C6-O10-C11 153°; C6-O10-C11-N12 48°; C11-N12-O13-H33 -175°, 0.067
- 3: C5-C6-C7-N8 162°; C7-N8-O9-H32 -177°; C5-C6-O10-C11 36°; C6-O10-C11-N12 45°; C11-N12-O13-H33 177°, 0.122
- 4: C5-C6-C7-N8 166°; C7-N8-O9-H32 -180°; C5-C6-O10-C11 110°; C6-O10-C11-N12 -44°; C11-N12-O13-H33 178°, 0.123